Computed electron affinities of radicals (isolated molecules, 298.15 K, machine-learned potential, ±2 kJ/mol)

radical: anion | electron affinity (kJ/mol)
CCOCC(C)C1=N[N]C=C1: CCOCC(C)c1cc[n-]n1 | 283
COC(=O)[C]1CCN(C(C)(C)C)CC1: COC(=O)[C-]1CCN(C(C)(C)C)CC1 | 142
[CH2]C(=O)OCOc1cccc(C#N)c1: [CH2-]C(=O)OCOc1cccc(C#N)c1 | 242
[CH2]S(=O)(=O)c1oc(F)cc1N(C)C: [CH2-]S(=O)(=O)c1oc(F)cc1N(C)C | 240
CC=N[NH]: CC=N[NH-] | 118
[C]#CCC1CN=NN1: [C-]#CCC1CN=NN1 | 327
C#CCC1CN=N[N]1: C#CCC1CN=N[N-]1 | 221
[CH2]S(=O)(=O)c1cc2ccc(C(N)=O)cc2o1: [CH2-]S(=O)(=O)c1cc2ccc(C(N)=O)cc2o1 | 275
CS(=O)(=O)c1cc2ccc(C([NH])=O)cc2o1: CS(=O)(=O)c1cc2ccc(C([NH-])=O)cc2o1 | 330
[O]C(=O)N(CCO)C1CC1: O=C([O-])N(CCO)C1CC1 | 367
CSC1CCN(C([O])=O)C1: CSC1CCN(C(=O)[O-])C1 | 331